Geometry, computed (isolated molecules, Å, at the energy minimum)

31
C12H13F3N2O
H 1.123 2.861 0.292
C 0.835 1.123 -2.711
C -1.821 0.998 2.687
H -3.572 0.034 3.447
H 0.006 -2.315 3.458
F -0.689 -2.810 -3.401
H 1.253 -0.410 2.486
C 0.193 -0.328 2.683
H 1.702 1.778 -2.825
C 0.564 1.998 0.652
H -2.315 1.938 2.483
H -0.602 0.366 -0.072
H 0.336 1.050 -3.673
H 1.450 -0.841 -0.096
C 0.370 -2.023 -3.369
F 1.463 -2.794 -3.309
O 0.261 -1.207 -2.318
H 2.224 -0.591 -2.647
C -2.518 -0.072 3.232
C 1.450 0.062 -0.700
N 0.249 1.977 1.884
F 0.440 -1.364 -4.535
C -1.868 -1.271 3.509
H -2.413 -2.099 3.939
C 1.313 -0.219 -2.182
C 0.241 0.973 -0.401
C -0.510 -1.392 3.238
H 2.385 0.599 -0.532
N -0.065 1.649 -1.679
H -1.023 1.461 -1.934
C -0.463 0.868 2.394
SMILES: FC(F)(F)O[C@H]1CN[C@H](/C=N\c2ccccc2)C1